Computed bonds broken and formed (isolated molecules, 298.15 K, bond dissociation enthalpies in kJ/mol, ±2 kJ/mol):

C1=CC(C2CC2)CC1 + water, O → OC1C=CC(C2CC2)C1 + hydrogen, [H][H]
Broken: C-H in C1=CC(C2CC2)CC1 354, O-H in water, O 496
Formed: C-O in OC1C=CC(C2CC2)C1 338, H-H in hydrogen, [H][H] 435
ΔH = 850 - 773 = 77 kJ/mol